# Torsional energies, computed (isolated molecules, the rest relaxed at each angle, atoms numbered as in the SMILES, hydrogens last, from a machine-learned potential, ±0.4 kJ/mol)

## CO[C@@H]1CC[C@@H](S(C)(=O)=O)C1=O

C1-O2-C3-C4 angle (degrees): energy (kJ/mol)
0: 31
60: 16
120: 24
180: 0
240: 12
300: 11

## CC(=S)C(=O)O

C1-C2-C4-O5 angle (degrees): energy (kJ/mol)
0: 0
60: 3
120: 6
180: 6
240: 6
300: 3

## N#Cc1ccnc(O)c1

N6-C7-O8-H12 angle (degrees): energy (kJ/mol)
0: 0
60: 25
120: 35
180: 21
240: 35
300: 25

## C=C(C)CC#Cc1ccc(Cl)cc1

C1-C2-C4-C5 angle (degrees): energy (kJ/mol)
0: 0
60: 11
120: 1
180: 11
240: 1
300: 11

## CP(C)c1cc(C(F)(F)F)no1

C5-C6-C7-F8 angle (degrees): energy (kJ/mol)
0: 1
60: 0
120: 1
180: 0
240: 1
300: 0